Computed electron affinities of radicals (gas phase, 298.15 K, machine-learned potential, ±0.6 kcal/mol):

radical: anion; electron affinity (kcal/mol)
CC(C)C(CN)[N]C(=O)c1ccccc1: CC(C)C(CN)[N-]C(=O)c1ccccc1; 73.3
CCCOC[N]C(C)=O: CCCOC[N-]C(C)=O; 65.5
[CH2]C(=O)NCOCCC: [CH2-]C(=O)NCOCCC; 38.9
[CH2]S(=O)(=O)c1ccc2ccc(C(F)(F)F)cc2n1: [CH2-]S(=O)(=O)c1ccc2ccc(C(F)(F)F)cc2n1; 62.3
[O]C(c1cccc(OC(F)(F)F)c1[N+](=O)[O-])N1CCCCC1: O=[N+]([O-])c1c(OC(F)(F)F)cccc1C([O-])N1CCCCC1; 68.3
[CH2]C(=O)OC(CF)=NO: [CH2-]C(=O)OC(CF)=NO; 56.3
CC(=O)OC(CF)=N[O]: CC(=O)OC(CF)=N[O-]; 57.8
O=C([N]C1CCC2CCCCC2C1)c1n[nH]cc1[N+](=O)[O-]: O=C([N-]C1CCC2CCCCC2C1)c1n[nH]cc1[N+](=O)[O-]; 73.5
O=C(NC1CCC2CCCCC2C1)C1=N[N]C=C1[N+](=O)[O-]: O=C(NC1CCC2CCCCC2C1)c1n[n-]cc1[N+](=O)[O-]; 102.9